Distorted molecules: calculated positions (Å) and forces (eV/Å, ±0.009); atoms in the order of the SMILES, hydrogens last

CN(C)CO/C=C\CCO

Energy above the relaxed shape: 7.699 eV

{"atoms": ["C", "N", "C", "C", "O", "C", "C", "C", "C", "O", "H", "H", "H", "H", "H", "H", "H", "H", "H", "H", "H", "H", "H", "H", "H"],
 "positions": [[1.385, 0.381, 2.454], [-0.019, 0.214, 2.546], [-0.306, -1.309, 2.337], [-0.9, 0.943, 1.453], [-0.339, 0.371, 0.22], [-1.135, 1.025, -0.9], [-0.692, 0.959, -2.154], [0.555, 0.383, -2.671], [0.429, -1.308, -2.656], [0.269, -1.64, -1.535], [1.928, 0.027, 1.534], [1.557, 1.545, 2.265], [2.073, -0.05, 3.199], [-1.444, -1.358, 2.565], [0.29, -1.725, 3.198], [0.198, -1.77, 1.535], [-1.608, 0.598, 1.69], [-0.597, 1.961, 1.706], [-2.035, 1.519, -0.584], [-1.571, 1.472, -2.891], [0.642, 0.784, -3.633], [1.279, 0.718, -2.157], [-0.613, -1.507, -3.337], [1.352, -1.364, -3.132], [0.018, -1.083, -0.856]],
 "forces": [[2.469, 3.417, -2.536], [-1.934, -2.366, -1.405], [-0.605, 2.396, 4.366], [22.487, 4.933, -2.899], [-3.209, 3.255, -1.53], [2.047, -1.511, 1.281], [-3.685, 2.027, -1.043], [-6.467, -3.197, -3.225], [-2.732, 8.218, -11.694], [0.04, -7.487, 10.561], [-1.053, -0.281, 0.057], [0.035, -2.106, 1.14], [-1.129, 0.465, 0.64], [2.065, -0.806, -0.973], [-1.13, 0.028, -0.367], [-0.362, -0.2, -1.755], [-18.379, -7.444, 4.728], [-0.834, 0.216, -1.039], [-0.176, -0.098, 0.152], [2.762, -1.508, 1.743], [0.431, 0.091, -1.748], [5.639, 1.728, 4.077], [2.972, 0.233, 0.759], [1.611, -2.055, -1.085], [-0.863, 2.051, 1.794]]}

CSCC(=O)CCCO

Energy above the relaxed shape: 2.006 eV

{"atoms": ["C", "S", "C", "C", "O", "C", "C", "C", "O", "H", "H", "H", "H", "H", "H", "H", "H", "H", "H", "H", "H"],
 "positions": [[-1.37, -1.957, 1.347], [-2.149, -0.345, 1.556], [-0.665, 0.606, 1.972], [0.373, 0.545, 0.957], [1.378, 0.077, 1.099], [-0.017, 1.386, -0.371], [1.084, 1.079, -1.547], [0.78, -0.169, -2.288], [0.701, -1.336, -1.405], [-0.752, -1.955, 0.506], [-0.753, -2.201, 2.293], [-2.109, -2.662, 1.292], [-1.028, 1.668, 2.138], [-0.182, 0.273, 2.901], [-1.012, 1.145, -0.593], [0.006, 2.403, -0.161], [0.932, 1.907, -2.249], [1.927, 1.091, -1.126], [-0.254, -0.126, -2.695], [1.516, -0.289, -2.998], [1.468, -1.127, -0.708]],
 "forces": [[1.872, 1.344, 3.092], [0.208, 0.053, 0.138], [-1.373, 0.828, 2.157], [-7.899, 6.132, -4.103], [8.656, -4.454, 1.285], [3.225, -2.992, -0.219], [-9.245, 1.359, -1.425], [-2.633, -0.941, 1.974], [3.025, 1.562, 1.792], [0.913, -0.141, -1.322], [-0.852, 0.422, -1.474], [-1.906, -1.713, -0.342], [0.458, -1.156, -0.369], [-0.516, -0.123, 0.022], [-1.35, -0.527, -0.796], [0.222, 1.868, 0.712], [0.534, -0.045, 0.052], [6.902, 0.153, 3.047], [0.902, 0.106, -0.231], [1.352, -0.689, -1.907], [-2.497, -1.048, -2.082]]}

N=C(CCc1ccccc1)OCS

Energy above the relaxed shape: 3.492 eV

{"atoms": ["N", "C", "C", "C", "C", "C", "C", "C", "C", "C", "O", "C", "S", "H", "H", "H", "H", "H", "H", "H", "H", "H", "H", "H", "H", "H"],
 "positions": [[-2.133, 1.03, -0.07], [-1.268, 0.642, -0.898], [-0.802, -0.494, -1.829], [0.645, -1.068, -1.546], [0.92, -1.245, 0.047], [1.561, -0.141, 0.653], [1.802, -0.233, 1.973], [1.375, -1.46, 2.713], [0.777, -2.484, 2.004], [0.418, -2.326, 0.574], [-0.448, 1.699, -1.421], [-0.56, 2.955, -0.707], [-1.943, 4.052, -1.308], [-2.555, 0.188, 0.132], [-1.645, -1.242, -1.383], [-1.034, -0.402, -2.847], [0.704, -1.934, -2.133], [1.222, -0.308, -1.938], [1.799, 0.678, 0.064], [2.275, 0.409, 2.555], [1.525, -1.601, 3.732], [0.346, -3.405, 2.431], [-0.036, -3.235, 0.183], [0.347, 3.651, -0.976], [-0.656, 2.761, 0.245], [-2.999, 3.293, -0.608]],
 "forces": [[0.929, -0.406, -0.322], [3.484, 4.336, -3.918], [-3.03, -3.536, 5.405], [-2.683, 1.196, 2.83], [-0.297, 2.944, -6.718], [-0.74, -2.092, 0.665], [-2.308, -5.02, 0.809], [-0.006, 0.818, -3.423], [-1.777, -0.034, -1.301], [0.954, -3.056, 5.422], [-0.099, 0.669, 1.181], [1.315, 2.075, -6.466], [-1.324, -2.04, 1.66], [-2.178, -2.163, 1.369], [1.967, 0.412, -1.445], [-0.204, 0.864, -1.241], [0.443, -1.408, -0.429], [1.891, 1.299, -0.727], [0.549, 1.374, -0.9], [2.018, 3.312, 2.065], [0.484, 0.184, 1.58], [0.703, 0.643, 0.363], [-0.018, 0.765, -0.78], [-1.433, -1.828, 0.609], [-0.436, -0.652, 4.971], [1.796, 1.347, -1.26]]}